# Calculated conformers (isolated molecules, atoms numbered as in the SMILES, hydrogens last, from a machine-learned potential, ±0.1 kcal/mol)

## CO/C(=C/SC)c1ccc(S)c(OC/C=N\O)n1

conformer	shape	ΔE (kcal/mol)
1	C1-O2-C3-C4 96°; C3-C4-S5-C6 -174°; O2-C3-C7-C8 -6°; C9-C10-S11-H28 -178°; C10-C12-O13-C14 -178°	0.00
2	C1-O2-C3-C4 2°; C3-C4-S5-C6 -106°; O2-C3-C7-C8 38°; C9-C10-S11-H28 178°; C10-C12-O13-C14 176°	0.53
3	C1-O2-C3-C4 -1°; C3-C4-S5-C6 115°; O2-C3-C7-C8 -41°; C9-C10-S11-H28 180°; C10-C12-O13-C14 -177°	0.58
4	C1-O2-C3-C4 2°; C3-C4-S5-C6 82°; O2-C3-C7-C8 -117°; C9-C10-S11-H28 -177°; C10-C12-O13-C14 179°	2.77

## CO/C(=C\SC)c1ccc(S)c(OC/C=N/O)n1

conformer	shape	ΔE (kcal/mol)
1	C1-O2-C3-C4 95°; C3-C4-S5-C6 -174°; O2-C3-C7-C8 -6°; C9-C10-S11-H28 178°; C10-C12-O13-C14 -177°	0.00
2	C1-O2-C3-C4 94°; C3-C4-S5-C6 -173°; O2-C3-C7-C8 -6°; C9-C10-S11-H28 -172°; C10-C12-O13-C14 179°	0.41
3	C1-O2-C3-C4 -93°; C3-C4-S5-C6 172°; O2-C3-C7-C8 4°; C9-C10-S11-H28 -175°; C10-C12-O13-C14 179°	0.41
4	C1-O2-C3-C4 126°; C3-C4-S5-C6 -177°; O2-C3-C7-C8 154°; C9-C10-S11-H28 179°; C10-C12-O13-C14 -178°	2.51

## CO/C(=C\SC)c1ccc(S)c(OC/C=N\O)n1

conformer	shape	ΔE (kcal/mol)
1	C1-O2-C3-C4 89°; C3-C4-S5-C6 -172°; O2-C3-C7-C8 -1°; C9-C10-S11-H28 -179°; C10-C12-O13-C14 -175°	0.00
2	C1-O2-C3-C4 -124°; C3-C4-S5-C6 175°; O2-C3-C7-C8 -150°; C9-C10-S11-H28 171°; C10-C12-O13-C14 -177°	3.81